Calculated isomers (gas phase, 298.15 K):

**C4H8BClFNO4S2 (±0.2 kcal/mol)**

isomer,relative enthalpy (kcal/mol)
NS(=O)(=O)[C@@]1(B(O)O)CS[C@H](F)[C@@H]1Cl,0.0
NS(=O)(=O)[C@@]1(B(O)O)CS[C@H](F)[C@H]1Cl,0.5
NS(=O)(=O)[C@@]1(B(O)O)CS[C@@H](F)[C@H]1Cl,2.2
NS(=O)(=O)[C@@]1(B(O)O)CS[C@@H](F)[C@@H]1Cl,2.4

**C16H24N2S (±0.8 kcal/mol)**

isomer,relative enthalpy (kcal/mol)
c1cnc(S[C@@H]2CCC[C@H]3CCCC[C@@H]3CC2)cn1,0.0
CN(CC[C@@H]1CC[C@@H]2SCCC[C@@H]12)c1cccnc1,2.9
CC(C)N(C#CC1CCCCCC1)Cc1ccsn1,46.6

**C11H17N7O3S (±0.9 kcal/mol)**

isomer,relative enthalpy (kcal/mol)
N[C@@H]1CCS[C@@]1(N)OC(=O)[C@H]1CC[C@@H]1C(=O)Nc1nn[nH]n1,0.0
O=C(Nc1nn[nH]n1)N[C@@]1(C(=O)N[C@@H]2CCCOCC2)CS1,3.8
O=C(Nc1cn(/C=N\O)cn1)N[C@@H]1NCO[C@@H]2CSCN[C@@H]12,10.9
CCN(C(C)C)S(=O)(=O)c1[nH]nnc1NC(=O)n1cccn1,14.2
NNc1nc2c(o1)CC[C@@H](CNc1nnsn1)[C@@H]2OCCO,29.6
CS[C@@H](NO)O[C@@H](Cc1nnn[nH]1)Cc1c[nH]cc1C(N)=O,33.3
NN[C@@H]1SCO[C@@]23CCO[C@H]2[C@@H](C(=O)c2nn[nH]n2)CN[C@@H]13,56.4

**C11H14NOP (±0.2 kcal/mol)**

isomer,relative enthalpy (kcal/mol)
CP(C)[C@@H]1NC(=O)[C@H]1c1ccccc1,0.0
CP(C)[C@@H]1NC(=O)[C@@H]1c1ccccc1,0.2

**C7H12FNO2 (±0.2 kcal/mol)**

isomer,relative enthalpy (kcal/mol)
COC(=O)/C=C/N(C)CCF,0.0
COC(=O)/C=C\N(C)CCF,4.2

**C6H14BrNO2S (±0.5 kcal/mol)**

isomer,relative enthalpy (kcal/mol)
CC(C)(C)CS(=O)(=O)NCBr,0.0
CC(C)(C)CNS(=O)(=O)CBr,3.0

**C8H13NO3 (±0.5 kcal/mol)**

isomer,relative enthalpy (kcal/mol)
CC(=O)CC[C@@H](C=O)NC(C)=O,0.0
CC(=O)C[C@@H](C=O)CNC(C)=O,0.4
CC(=O)N[C@@H](CC1CC1)C(=O)O,3.0
C/N=C(/CCC(=O)O)CC(C)=O,6.8
C/N=C(\CC(C)=O)CC(=O)OC,18.3

**C10H20NP (±0.2 kcal/mol)**

isomer,relative enthalpy (kcal/mol)
C=C[C@@H](CN)C[C@H](C=C)P(C)C,0.0
C=C[C@@H](CN)C[C@@H](C=C)P(C)C,0.5